## Computed conformers (isolated molecules, atoms numbered as in the SMILES, hydrogens last, machine-learned potential, ±0.1 kcal/mol)

### CCC/C=N/CBr

{"conformer": "1", "shape": "C1-C2-C3-C4 66°; C2-C3-C4-N5 -116°; C4-N5-C6-Br7 -107°", "relative_energy_kcal_per_mol": 0.00}
{"conformer": "2", "shape": "C1-C2-C3-C4 -178°; C2-C3-C4-N5 0°; C4-N5-C6-Br7 -111°", "relative_energy_kcal_per_mol": 0.01}
{"conformer": "3", "shape": "C1-C2-C3-C4 -64°; C2-C3-C4-N5 124°; C4-N5-C6-Br7 -109°", "relative_energy_kcal_per_mol": 0.35}
{"conformer": "4", "shape": "C1-C2-C3-C4 -62°; C2-C3-C4-N5 -96°; C4-N5-C6-Br7 -105°", "relative_energy_kcal_per_mol": 0.89}
{"conformer": "5", "shape": "C1-C2-C3-C4 72°; C2-C3-C4-N5 9°; C4-N5-C6-Br7 179°", "relative_energy_kcal_per_mol": 3.10}

### CCC/C=N\CBr

{"conformer": "1", "shape": "C1-C2-C3-C4 178°; C2-C3-C4-N5 115°; C4-N5-C6-Br7 -75°", "relative_energy_kcal_per_mol": 0.00}
{"conformer": "2", "shape": "C1-C2-C3-C4 -66°; C2-C3-C4-N5 137°; C4-N5-C6-Br7 -82°", "relative_energy_kcal_per_mol": 0.20}
{"conformer": "3", "shape": "C1-C2-C3-C4 63°; C2-C3-C4-N5 114°; C4-N5-C6-Br7 -75°", "relative_energy_kcal_per_mol": 1.01}
{"conformer": "4", "shape": "C1-C2-C3-C4 -61°; C2-C3-C4-N5 -95°; C4-N5-C6-Br7 -86°", "relative_energy_kcal_per_mol": 1.32}

### C=CCCSCF

{"conformer": "1", "shape": "C1-C2-C3-C4 -117°; C2-C3-C4-S5 -176°; C3-C4-S5-C6 -75°; C4-S5-C6-F7 77°", "relative_energy_kcal_per_mol": 0.00}
{"conformer": "2", "shape": "C1-C2-C3-C4 -114°; C2-C3-C4-S5 180°; C3-C4-S5-C6 76°; C4-S5-C6-F7 -78°", "relative_energy_kcal_per_mol": 0.15}
{"conformer": "3", "shape": "C1-C2-C3-C4 -116°; C2-C3-C4-S5 -62°; C3-C4-S5-C6 -72°; C4-S5-C6-F7 79°", "relative_energy_kcal_per_mol": 0.24}
{"conformer": "4", "shape": "C1-C2-C3-C4 116°; C2-C3-C4-S5 177°; C3-C4-S5-C6 178°; C4-S5-C6-F7 72°", "relative_energy_kcal_per_mol": 0.46}
{"conformer": "5", "shape": "C1-C2-C3-C4 -132°; C2-C3-C4-S5 54°; C3-C4-S5-C6 55°; C4-S5-C6-F7 64°", "relative_energy_kcal_per_mol": 0.69}

### O=C(CCCO)c1nnno1

{"conformer": "1", "shape": "O1-C2-C3-C4 123°; C2-C3-C4-C5 -53°; C3-C4-C5-O6 67°; C4-C5-O6-H18 -164°; O1-C2-C7-N8 161°", "relative_energy_kcal_per_mol": 0.00}
{"conformer": "2", "shape": "O1-C2-C3-C4 6°; C2-C3-C4-C5 71°; C3-C4-C5-O6 59°; C4-C5-O6-H18 -178°; O1-C2-C7-N8 178°", "relative_energy_kcal_per_mol": 0.98}
{"conformer": "3", "shape": "O1-C2-C3-C4 122°; C2-C3-C4-C5 -50°; C3-C4-C5-O6 67°; C4-C5-O6-H18 76°; O1-C2-C7-N8 169°", "relative_energy_kcal_per_mol": 1.20}
{"conformer": "4", "shape": "O1-C2-C3-C4 1°; C2-C3-C4-C5 180°; C3-C4-C5-O6 -60°; C4-C5-O6-H18 179°; O1-C2-C7-N8 180°", "relative_energy_kcal_per_mol": 1.23}
{"conformer": "5", "shape": "O1-C2-C3-C4 -88°; C2-C3-C4-C5 52°; C3-C4-C5-O6 51°; C4-C5-O6-H18 -82°; O1-C2-C7-N8 -180°", "relative_energy_kcal_per_mol": 1.52}